Reaction enthalpies from bond strengths, calculated (gas phase, 298.15 K, bond dissociation enthalpies in kcal/mol, from a machine-learned potential, ±0.5 kcal/mol)

C=COC(C=CC(C)C)CO + S -> CC(C)S + C=COC(C=C)CO: ΔH 5.6 kcal/mol
  broken: C-C in C=COC(C=CC(C)C)CO 100.1, S-H in S 90.9
  formed: C-S in CC(C)S 73.7, C-H in C=COC(C=C)CO 111.7